Calculated acidities of O=C(O)c1cnco1 (isolated molecules, 298.15 K, ±0.5 kcal/mol):

ion formed        atom  deprotonation enthalpy (kcal/mol)
O=C([O-])c1cnco1  O     333.4